## Geometry (computed, isolated molecules, Å, at the energy minimum)

### COC(=O)c1cnn([C@@](C)(OC)[C@@H](Cl)NC(C)=O)c1Cl, C11H15Cl2N3O4

Rotational constants (GHz): 0.455, 0.201, 0.193

35
C11H15Cl2N3O4
C 1.238 -1.412 -1.896
N 1.843 -0.195 -1.698
O 0.115 -1.514 -2.350
C -4.683 -2.096 1.071
H -0.617 2.985 -1.122
Cl 1.854 2.157 -2.947
C 0.948 1.666 -0.415
Cl -2.226 0.953 -0.760
C 2.068 -2.595 -1.479
H 1.802 -3.449 -2.094
H 1.831 -2.826 -0.440
H 0.290 -1.717 2.477
H -0.114 3.278 0.545
C -2.436 -1.648 1.475
O -3.532 -1.288 0.798
O 2.235 1.754 0.088
C 0.001 -0.985 1.742
H 1.728 2.087 2.078
H 3.424 2.291 1.614
C 1.096 1.005 -1.798
H 3.135 -2.396 -1.555
O -2.400 -2.564 2.262
C 2.398 2.466 1.309
H 0.936 3.754 -0.808
H -4.960 -2.017 2.119
C 0.233 3.007 -0.450
N 0.188 0.667 0.407
H -4.478 -3.136 0.833
C -1.271 -0.813 1.168
H 2.684 -0.154 -1.148
H 0.120 0.759 -2.206
N 0.879 -0.113 1.279
H -5.468 -1.703 0.435
H 2.243 3.535 1.161
C -1.102 0.255 0.304

### COC(=O)c1cnn([C@@](C)(OC)[C@H](Cl)NC(C)=O)c1Cl, C11H15Cl2N3O4

Rotational constants (GHz): 0.452, 0.214, 0.189

35
C11H15Cl2N3O4
C 0.407 -0.524 2.257
H 0.862 2.891 1.695
Cl -2.298 -0.615 0.118
O -2.169 -0.883 -2.906
C -1.005 -0.241 -3.051
H 2.070 1.646 1.895
C -0.918 0.162 -0.482
H -2.897 -0.615 -4.833
C 0.722 1.014 -1.680
H 2.910 -2.014 -0.905
C 2.897 -2.378 0.121
N 1.594 -1.009 1.647
H -0.401 -1.198 1.991
C 1.066 1.943 2.184
H -1.271 3.213 2.560
H -3.627 -1.908 -3.839
O 0.531 -2.578 0.407
H -2.008 -2.123 -4.562
C 1.564 -2.025 0.726
C -0.468 0.270 -1.787
H 3.738 -1.948 0.660
O -1.224 1.147 2.306
H -2.815 2.371 2.321
H 2.470 -0.569 1.866
C 0.040 0.900 1.781
H 1.376 1.314 -2.480
O -0.446 -0.092 -4.112
Cl 0.556 -0.562 4.040
H 2.989 -3.460 0.097
H 1.010 2.060 3.263
N 0.990 1.344 -0.430
C -2.705 -1.415 -4.123
H -1.732 2.632 0.940
C -1.777 2.420 2.009
N -0.031 0.828 0.305

### C[C@@](N)(CN)c1ccnc2ccccc12, C12H15N3

Rotational constants (GHz): 0.976, 0.511, 0.409

30
C12H15N3
H 0.420 2.024 1.864
N -2.237 -0.517 0.519
H -1.778 1.567 2.290
C 0.837 1.147 1.396
C 0.063 0.322 0.616
C 2.207 0.878 1.597
H -2.953 1.972 1.035
N -0.715 2.280 -1.415
H -2.584 1.382 -1.292
C 2.170 -2.964 -1.101
C 0.720 -0.811 0.027
C -1.538 1.110 -1.128
H 2.714 -3.789 -1.539
C 0.790 -2.816 -1.349
N 2.844 -0.135 1.066
C 2.814 -2.062 -0.297
H 0.263 2.021 -1.431
H -1.320 0.250 -1.764
C 0.083 -1.776 -0.802
C -1.398 0.680 0.344
H -0.935 2.643 -2.333
H 2.792 1.543 2.222
C 2.111 -0.977 0.281
H -1.380 2.755 1.024
H -3.210 -0.235 0.524
H -2.056 -0.932 1.425
H -0.978 -1.699 -0.967
C -1.892 1.819 1.236
H 0.279 -3.537 -1.972
H 3.868 -2.141 -0.075

### Cc1cnccc1/C=N\O, C7H8N2O

Rotational constants (GHz): 2.227, 1.097, 0.754

18
C7H8N2O
N -1.138 -1.635 -1.715
C 0.189 -1.739 -1.623
H -2.876 1.115 0.449
C 1.093 1.000 0.814
H -1.632 1.154 1.697
H 0.644 1.968 0.996
H 2.038 -1.069 -0.777
O 2.806 -0.373 1.246
H 0.650 -2.510 -2.226
C 0.356 0.062 -0.046
H -1.535 2.246 0.321
C -1.038 0.200 -0.143
N 2.208 0.873 1.432
C -1.809 1.235 0.625
C 0.971 -0.931 -0.810
H 3.580 -0.308 1.809
C -1.715 -0.682 -0.983
H -2.793 -0.607 -1.067

### COC(=O)[C@@H]1CCN[C@@H](N)C[C@]1(S)C(=O)OC, C10H18N2O4S

Rotational constants (GHz): 0.522, 0.433, 0.308

35
C10H18N2O4S
H -0.346 -0.571 -3.114
C 0.689 3.340 2.557
H 0.287 -2.486 -2.020
C 0.107 -0.935 0.648
H -3.382 0.495 -1.109
C -1.420 0.409 -1.690
H -1.477 -2.434 -2.027
C -0.961 1.164 -0.447
H -3.126 -0.497 -2.375
H -1.647 -2.050 0.225
S -2.316 0.020 1.659
O 2.122 -1.701 -0.319
C -0.614 -2.048 -0.115
H 0.229 3.229 3.535
H 0.296 -1.305 1.660
H -1.677 1.957 -0.223
H 0.587 4.357 2.196
H -0.176 -3.002 0.174
O 0.543 0.760 2.866
C 1.480 -0.603 0.106
C -0.578 -1.945 -1.637
C 3.439 -1.455 -0.820
N -2.740 -0.187 -1.492
H 3.828 -2.425 -1.106
H -1.425 1.164 -2.485
H 1.735 3.053 2.616
H 4.059 -1.002 -0.050
O 0.013 2.524 1.594
N -0.428 -0.572 -2.109
H -0.023 1.645 -0.715
H -1.791 -0.193 2.873
H 3.393 -0.789 -1.678
C 0.038 1.222 1.872
O 1.983 0.494 0.111
C -0.703 0.368 0.839